# Conformers of C[C@@H](C=O)CCN(C)C (computed, gas phase, atoms numbered as in the SMILES, hydrogens last, ±0.4 kJ/mol)

conformer: shape, relative energy (kJ/mol)
1: C1-C2-C3-O4 -175°; C1-C2-C5-C6 -53°; C2-C5-C6-N7 -53°; C5-C6-N7-C8 161°, 0.0
2: C1-C2-C3-O4 127°; C1-C2-C5-C6 59°; C2-C5-C6-N7 51°; C5-C6-N7-C8 66°, 3.4
3: C1-C2-C3-O4 15°; C1-C2-C5-C6 -177°; C2-C5-C6-N7 -48°; C5-C6-N7-C8 173°, 6.2
4: C1-C2-C3-O4 114°; C1-C2-C5-C6 167°; C2-C5-C6-N7 -172°; C5-C6-N7-C8 171°, 8.5
5: C1-C2-C3-O4 -2°; C1-C2-C5-C6 -58°; C2-C5-C6-N7 180°; C5-C6-N7-C8 -167°, 9.9